## Reaction thermochemistry (calculated, gas phase, 298.15 K, ±0.019 to 0.06 eV)

reaction: type, reaction enthalpy (eV)
- Cc1cccc(NC(=O)CC=O)c1 + ClCl → Cc1cc(Cl)cc(NC(=O)CC=O)c1 + Cl: chlorination of the aromatic ring, -1.279
- Cc1cccc(NC(=O)CC=O)c1 + ClCl → O=CCC(=O)Nc1cccc(CCl)c1 + Cl: chlorination of a saturated carbon, -1.179
- Cc1cccc(NC(=O)CC=O)c1 + O → Cc1cccc(NC(=O)CC(O)O)c1: hydration of the carbonyl group, -0.418
- Cc1cccc(NC(=O)CC=O)c1 + [H][H] → Cc1cccc(NC(=O)CCO)c1: hydrogenation of the C=O bond, -0.827
- Cc1cccc(NC(=O)CC=O)c1 + C#N → Cc1cccc(NC(=O)CC(O)C#N)c1: addition of hydrogen cyanide to the carbonyl group, -0.628
- Cc1cccc(NC(=O)CC=O)c1 + ClCl → Cc1cc(NC(=O)CC=O)ccc1Cl + Cl: chlorination of the aromatic ring, -1.304
- Cc1cccc(NC(=O)CC=O)c1 + C → CC(=O)Nc1cccc(C)c1 + CC=O: exchange of groups with methane, 0.111
- Cc1cccc(NC(=O)CC=O)c1 + O → Cc1cccc(N)c1 + O=CCC(=O)O: hydrolysis of the C(=O)-N bond, 0.211
- NCC(CCl)CCC(F)(F)F → C=C(CN)CCC(F)(F)F + Cl: loss of hydrogen chloride, 0.594
- NCC(CCl)CCC(F)(F)F + C → CCN + FC(F)(F)CCCCCl: exchange of groups with methane, 0.213
- NCC(CCl)CCC(F)(F)F + C → CCCC(F)(F)F + NCCCCl: exchange of groups with methane, 0.165
- NCC(CCl)CCC(F)(F)F + ClCl → NCC(CCl)C(Cl)CC(F)(F)F + Cl: chlorination of a saturated carbon, -1.135
- NCC(CCl)CCC(F)(F)F + ClCl → NCC(CCl)CC(Cl)C(F)(F)F + Cl: chlorination of a saturated carbon, -1.053
- NCC(CCl)CCC(F)(F)F + O → NCC(CO)CCC(F)(F)F + Cl: exchange of chlorine for hydroxyl, 0.214
- CC#CCC(Cl)OC(C)=O + C → CC + CC#CCC(Cl)OC=O: exchange of groups with methane, 0.465
- CC#CCC(Cl)OC(C)=O + [H][H] → CC=CCC(Cl)OC(C)=O: hydrogenation of the C#C bond to C=C, -1.651
- CC#CCC(Cl)OC(C)=O → CC#CC=COC(C)=O + Cl: loss of hydrogen chloride, 0.555
- CC#CCC(Cl)OC(C)=O + C → C#CC + CCC(Cl)OC(C)=O: exchange of groups with methane, 0.207
- CC#CCC(Cl)OC(C)=O + O → CC#CCC(O)OC(C)=O + Cl: exchange of chlorine for hydroxyl, -0.143
- CC#CCC(Cl)OC(C)=O + ClCl → CC#CCC(Cl)(Cl)OC(C)=O + Cl: chlorination of a saturated carbon, -0.978
- CC#CCC(Cl)OC(C)=O + O → CC#CCC(O)Cl + CC(=O)O: hydrolysis of the C(=O)-O bond, -0.018
- CC#CCC(Cl)OC(C)=O + ClCl → CC#CC(Cl)C(Cl)OC(C)=O + Cl: chlorination of a saturated carbon, -1.076
- CC(C)COCc1ccc([N+](=O)[O-])cc1 + ClCl → CC(C)COCc1ccc([N+](=O)[O-])cc1Cl + Cl: chlorination of the aromatic ring, -1.254
- CC(C)COCc1ccc([N+](=O)[O-])cc1 + O[N+](=O)[O-] → CC(C)COCc1ccc([N+](=O)[O-])c([N+](=O)[O-])c1 + O: nitration of the aromatic ring with nitric acid, -0.853
- CC(C)COCc1ccc([N+](=O)[O-])cc1 + 3 [H][H] → CC(C)COCc1ccc(N)cc1 + 2 O: reduction of the nitro group with hydrogen, -4.726
- CC(C)COCc1ccc([N+](=O)[O-])cc1 + O[N+](=O)[O-] → CC(C)COCc1ccc([N+](=O)[O-])cc1[N+](=O)[O-] + O: nitration of the aromatic ring with nitric acid, -1.140
- CC(C)COCc1ccc([N+](=O)[O-])cc1 + ClCl → CC(CCl)COCc1ccc([N+](=O)[O-])cc1 + Cl: chlorination of a saturated carbon, -1.280
- CC(C)COCc1ccc([N+](=O)[O-])cc1 + ClCl → CC(C)C(Cl)OCc1ccc([N+](=O)[O-])cc1 + Cl: chlorination of a saturated carbon, -1.493
- CC(C)COCc1ccc([N+](=O)[O-])cc1 + C → CCC + CCOCc1ccc([N+](=O)[O-])cc1: exchange of groups with methane, 0.197
- CC(C)COCc1ccc([N+](=O)[O-])cc1 + ClCl → CC(C)COCc1ccc([N+](=O)[O-])c(Cl)c1 + Cl: chlorination of the aromatic ring, -0.964
- O=C(O)CCC(=O)CCC(=O)O + O → O=C(O)CCC(O)(O)CCC(=O)O: hydration of the carbonyl group, -0.143
- O=C(O)CCC(=O)CCC(=O)O + ClCl → O=C(O)CCC(=O)C(Cl)CC(=O)O + Cl: chlorination of a saturated carbon, -1.067
- O=C(O)CCC(=O)CCC(=O)O + CN → CNC(=O)CCC(=O)CCC(=O)O + O: condensation of the acid with methylamine, -0.269
- O=C(O)CCC(=O)CCC(=O)O + ClCl → O=C(O)CCC(=O)CC(Cl)C(=O)O + Cl: chlorination of a saturated carbon, -1.023
- O=C(O)CCC(=O)CCC(=O)O + CO → COC(O)(CCC(=O)O)CCC(=O)O: addition of methanol to the carbonyl group, -0.320
- O=C(O)CCC(=O)CCC(=O)O → CCC(=O)CCC(=O)O + O=C=O: loss of carbon dioxide, -0.223
- O=C(O)CCC(=O)CCC(=O)O + C#N → N#CC(O)(CCC(=O)O)CCC(=O)O: addition of hydrogen cyanide to the carbonyl group, -0.436
- O=C(O)CCC(=O)CCC(=O)O + CN → CN=C(CCC(=O)O)CCC(=O)O + O: imine formation with methylamine, 0.096
- CC(C)(C)c1cc(C(N)=O)n[nH]1 + O[N+](=O)[O-] → CC(C)(C)c1[nH]nc(C(N)=O)c1[N+](=O)[O-] + O: nitration of the aromatic ring with nitric acid, -0.906
- CC(C)(C)c1cc(C(N)=O)n[nH]1 + O → CC(C)(C)c1cc(C(=O)O)n[nH]1 + N: hydrolysis of the C(=O)-N bond, 0.162
- CC(C)(C)c1cc(C(N)=O)n[nH]1 + C → CC(C)C + Cc1cc(C(N)=O)n[nH]1: exchange of groups with methane, 0.189
- CC(C)(C)c1cc(C(N)=O)n[nH]1 + ClCl → CC(C)(C)c1[nH]nc(C(N)=O)c1Cl + Cl: chlorination of the aromatic ring, -1.030
- CC(C)(C)c1cc(C(N)=O)n[nH]1 + ClCl → CC(C)(CCl)c1cc(C(N)=O)n[nH]1 + Cl: chlorination of a saturated carbon, -1.253
- CC(=O)CNS(=O)(=O)CC(N)=O + NO → CC(CNS(=O)(=O)CC(N)=O)=NO + O: oxime formation, -0.420
- CC(=O)CNS(=O)(=O)CC(N)=O + ClCl → NC(=O)CS(=O)(=O)NCC(=O)CCl + Cl: chlorination of a saturated carbon, -1.080
- CC(=O)CNS(=O)(=O)CC(N)=O + CO → COC(C)(O)CNS(=O)(=O)CC(N)=O: addition of methanol to the carbonyl group, -0.460
- CC(=O)CNS(=O)(=O)CC(N)=O + ClCl → CC(=O)C(Cl)NS(=O)(=O)CC(N)=O + Cl: chlorination of a saturated carbon, -1.211
- CC(=O)CNS(=O)(=O)CC(N)=O + [H][H] → CC(O)CNS(=O)(=O)CC(N)=O: hydrogenation of the C=O bond, -0.629
- CC(=O)CNS(=O)(=O)CC(N)=O + O → CC(O)(O)CNS(=O)(=O)CC(N)=O: hydration of the carbonyl group, -0.421
- CC(=O)CNS(=O)(=O)CC(N)=O + C#N → CC(O)(C#N)CNS(=O)(=O)CC(N)=O: addition of hydrogen cyanide to the carbonyl group, -0.624
- CC(=O)CNS(=O)(=O)CC(N)=O + O → CC(=O)CNS(=O)(=O)CC(=O)O + N: hydrolysis of the C(=O)-N bond, 0.165
- O=C(NCCc1ccccc1)c1cccc(Cl)c1 + ClCl → O=C(NCC(Cl)c1ccccc1)c1cccc(Cl)c1 + Cl: chlorination of a saturated carbon, -1.282
- O=C(NCCc1ccccc1)c1cccc(Cl)c1 + O[N+](=O)[O-] → O=C(NCCc1cccc([N+](=O)[O-])c1)c1cccc(Cl)c1 + O: nitration of the aromatic ring with nitric acid, -1.315
- O=C(NCCc1ccccc1)c1cccc(Cl)c1 + C → CCc1ccccc1 + CNC(=O)c1cccc(Cl)c1: exchange of groups with methane, 0.289
- O=C(NCCc1ccccc1)c1cccc(Cl)c1 + ClCl → O=C(NC(Cl)Cc1ccccc1)c1cccc(Cl)c1 + Cl: chlorination of a saturated carbon, -1.281
- O=C(NCCc1ccccc1)c1cccc(Cl)c1 + ClCl → O=C(NCCc1ccccc1)c1cccc(Cl)c1Cl + Cl: chlorination of the aromatic ring, -1.064
- O=C(NCCc1ccccc1)c1cccc(Cl)c1 + C → Cc1cccc(Cl)c1 + O=CNCCc1ccccc1: exchange of groups with methane, 0.377
- O=C(NCCc1ccccc1)c1cccc(Cl)c1 + O[N+](=O)[O-] → O=C(NCCc1ccc([N+](=O)[O-])cc1)c1cccc(Cl)c1 + O: nitration of the aromatic ring with nitric acid, -1.312
- O=C(NCCc1ccccc1)c1cccc(Cl)c1 + O → NCCc1ccccc1 + O=C(O)c1cccc(Cl)c1: hydrolysis of the C(=O)-N bond, 0.309
- COC(=O)C(C#N)Cc1ccc(F)cc1 + ClCl → COC(=O)C(C#N)Cc1ccc(F)c(Cl)c1 + Cl: chlorination of the aromatic ring, -1.159
- COC(=O)C(C#N)Cc1ccc(F)cc1 + ClCl → COC(=O)C(C#N)C(Cl)c1ccc(F)cc1 + Cl: chlorination of a saturated carbon, -1.159
- COC(=O)C(C#N)Cc1ccc(F)cc1 + O[N+](=O)[O-] → COC(=O)C(C#N)Cc1ccc(F)c([N+](=O)[O-])c1 + O: nitration of the aromatic ring with nitric acid, -1.021
- COC(=O)C(C#N)Cc1ccc(F)cc1 + C → CCc1ccc(F)cc1 + COC(=O)CC#N: exchange of groups with methane, 0.217
- COC(=O)C(C#N)Cc1ccc(F)cc1 + O → COC(=O)C(Cc1ccc(F)cc1)C(N)=O: addition of water to the C≡N bond, -0.936
- COC(=O)C(C#N)Cc1ccc(F)cc1 + O → CO + N#CC(Cc1ccc(F)cc1)C(=O)O: hydrolysis of the C(=O)-O bond, 0.270
- COC(=O)C(C#N)Cc1ccc(F)cc1 + O[N+](=O)[O-] → COC(=O)C(C#N)Cc1ccc(F)cc1[N+](=O)[O-] + O: nitration of the aromatic ring with nitric acid, -1.143
- COC(=O)C(C#N)Cc1ccc(F)cc1 + ClCl → COC(=O)C(Cl)(C#N)Cc1ccc(F)cc1 + Cl: chlorination of a saturated carbon, -0.990
- N#Cc1ccc(C=CO)cc1 + C → C#N + Cc1ccc(C=CO)cc1: exchange of groups with methane, 0.391
- N#Cc1ccc(C=CO)cc1 + C → C=CO + Cc1ccc(C#N)cc1: exchange of groups with methane, 0.243
- N#Cc1ccc(C=CO)cc1 + ClCl → N#Cc1ccc(C=CO)cc1Cl + Cl: chlorination of the aromatic ring, -1.180
- N#Cc1ccc(C=CO)cc1 + O → NC(=O)c1ccc(C=CO)cc1: addition of water to the C≡N bond, -0.754
- N#Cc1ccc(C=CO)cc1 + Br → N#Cc1ccc(C(Br)CO)cc1: addition of hydrogen bromide to the C=C bond, -0.482
- N#Cc1ccc(C=CO)cc1 + ClCl → N#Cc1ccc(C=CO)c(Cl)c1 + Cl: chlorination of the aromatic ring, -1.213
- N#Cc1ccc(C=CO)cc1 + BrBr → N#Cc1ccc(C(Br)C(O)Br)cc1: addition of bromine to the C=C bond, -1.012
- N#Cc1ccc(C=CO)cc1 + O[N+](=O)[O-] → N#Cc1ccc(C=CO)c([N+](=O)[O-])c1 + O: nitration of the aromatic ring with nitric acid, -1.073
- CC1C2C=CC12 + [H][H] → CC1CC=CC1: opening of the three-membered ring with hydrogen, -3.004
- CC1C2C=CC12 + [H][H] → CC1C2CCC12: hydrogenation of the C=C bond, -1.751
- CC1C2C=CC12 + Br → CC1C2CC(Br)C12: addition of hydrogen bromide to the C=C bond, -1.262
- CC1C2C=CC12 + ClCl → ClCC1C2C=CC21 + Cl: chlorination of a saturated carbon, -1.206
- CC1C2C=CC12 + BrBr → CC1C2C(Br)C(Br)C12: addition of bromine to the C=C bond, -1.859
- CC1C2C=CC12 + O → CC1C2CC(O)C12: addition of water to the C=C bond, -1.025
- CC1C2C=CC12 + ClCl → CC1C2C=CC12Cl + Cl: chlorination of a saturated carbon, -1.231
- CC1C2C=CC12 + [H][H] → CCC1C=CC1: opening of the three-membered ring with hydrogen, -1.940
- CN(COc1cccc([Si](C)(C)C)c1)C1CCNC(OCCO)S1 + OO → CN(COc1cccc([Si](C)(C)C)c1)C1CCNC(OCCO)S1=O + O: oxidation of the sulfur atom with hydrogen peroxide, -2.216
- CN(COc1cccc([Si](C)(C)C)c1)C1CCNC(OCCO)S1 + O[N+](=O)[O-] → CN(COc1cccc([Si](C)(C)C)c1[N+](=O)[O-])C1CCNC(OCCO)S1 + O: nitration of the aromatic ring with nitric acid, -1.080
- CN(COc1cccc([Si](C)(C)C)c1)C1CCNC(OCCO)S1 + ClCl → CN(COc1cc(Cl)cc([Si](C)(C)C)c1)C1CCNC(OCCO)S1 + Cl: chlorination of the aromatic ring, -1.294
- CN(COc1cccc([Si](C)(C)C)c1)C1CCNC(OCCO)S1 + O[N+](=O)[O-] → CN(COc1ccc([N+](=O)[O-])c([Si](C)(C)C)c1)C1CCNC(OCCO)S1 + O: nitration of the aromatic ring with nitric acid, -1.391
- CN(COc1cccc([Si](C)(C)C)c1)C1CCNC(OCCO)S1 + C → CCOC1NCCC(N(C)COc2cccc([Si](C)(C)C)c2)S1 + CO: exchange of groups with methane, 0.239
- CN(COc1cccc([Si](C)(C)C)c1)C1CCNC(OCCO)S1 → C=COC1NCCC(N(C)COc2cccc([Si](C)(C)C)c2)S1 + O: loss of water, 0.354
- CN(COc1cccc([Si](C)(C)C)c1)C1CCNC(OCCO)S1 + ClCl → CN(COc1cccc([Si](C)(C)C)c1)C1CC(Cl)NC(OCCO)S1 + Cl: chlorination of a saturated carbon, -1.365
- CN(COc1cccc([Si](C)(C)C)c1)C1CCNC(OCCO)S1 → CN(COc1cccc([Si](C)(C)C)c1)C1CCNC(OCC=O)S1 + [H][H]: loss of hydrogen from the alcohol, 0.873